Computed geometry (gas phase, Å, at the energy minimum)

35
C14H19NS
C 2.592 -0.510 -0.969
H -1.745 2.674 -0.511
H 1.488 -2.238 1.743
C 1.510 -0.892 0.037
C -0.201 0.678 0.525
H -0.149 0.448 -2.181
S 3.599 -2.004 -1.227
N 1.005 0.298 0.693
H 0.513 1.643 3.026
C -1.972 -0.617 -2.568
H -1.422 3.886 0.732
H -1.826 -0.629 -3.639
C -1.027 -0.013 -1.748
H 3.751 -3.314 0.792
H 0.732 -1.466 -0.478
H -0.134 3.278 2.809
H -0.109 3.309 -0.297
H 2.249 -3.645 -0.083
H -4.164 -1.640 -0.199
C -1.018 3.009 0.227
H -2.495 -0.552 1.256
C 0.285 2.414 2.294
H 2.910 -1.193 1.620
H -3.837 -1.677 -2.650
C -2.346 -0.570 0.184
H 3.202 0.294 -0.561
C -0.695 1.914 1.247
C -3.287 -1.183 -0.635
C 2.930 -2.861 0.242
H -1.634 1.634 1.738
H 1.223 2.708 1.827
C -3.103 -1.206 -2.013
C 2.203 -1.796 1.049
H 2.173 -0.192 -1.922
C -1.202 0.011 -0.364

Structure: CC(C)/C(=N/[C@@H]1CCSC1)c1ccccc1

35
C14H19NS
C 0.243 0.109 0.119
H 0.702 4.668 -0.529
H 2.136 -0.004 2.344
H 1.669 -2.843 1.260
H 2.992 0.369 0.270
S -4.203 -1.884 -0.228
C 0.458 2.563 -0.224
C -2.875 -0.750 0.280
H 1.176 -1.215 3.189
H 3.173 4.588 -0.373
H -3.034 -3.288 -1.806
C 0.595 -0.974 1.133
C 2.591 3.683 -0.267
H -3.185 0.286 0.147
C -3.424 -2.273 -1.837
C 1.203 3.727 -0.355
C 1.085 1.337 0.012
C 3.226 2.467 -0.043
C 2.478 1.304 0.104
H -0.618 2.584 -0.309
H -1.228 -1.987 -0.328
C 1.523 -2.037 0.541
H 1.103 -2.464 -0.370
H -2.636 -0.918 1.329
H -0.344 -1.472 1.376
H -4.177 -2.211 -2.619
H 0.490 0.372 2.836
H 2.502 -1.631 0.296
H -1.570 -1.588 -2.744
C -1.693 -1.047 -0.641
H -2.713 -0.298 -2.356
C -2.310 -1.253 -2.018
H 4.304 2.420 0.016
N -0.775 0.076 -0.656
C 1.135 -0.416 2.449

Structure: CC(C)/C(=N\[C@@H]1CCSC1)c1ccccc1

25
C11H12FN
C -1.962 1.669 0.692
N -0.037 -2.155 -0.139
C -1.682 4.006 1.072
H 1.027 -1.622 -1.820
C -0.361 3.943 0.674
H 0.672 -4.145 -1.882
C 2.571 -4.296 -1.005
H 0.854 0.334 -0.729
C 1.178 -2.230 -0.925
C 0.158 2.712 0.291
H 1.194 2.649 -0.015
F -2.199 5.193 1.441
C -0.492 -0.924 0.289
H 3.356 -3.815 -0.437
H 2.733 -5.317 -1.315
H 2.041 -1.813 -0.391
H 0.242 4.839 0.668
C 1.451 -3.646 -1.317
C -0.024 0.276 -0.099
C -2.496 2.888 1.088
C -0.623 1.551 0.302
H -1.327 -0.986 0.976
H -0.135 -2.895 0.537
H -3.530 2.983 1.382
H -2.607 0.802 0.663

Structure: C=CCN/C=C/c1ccc(F)cc1

31
C12H16FNO
C -1.241 0.743 2.730
C -0.171 0.736 0.549
H 2.128 0.611 3.073
H -1.025 1.941 -2.566
H -2.296 0.813 0.878
C 0.009 0.683 3.320
C 1.729 -3.246 -0.819
H -2.034 -0.465 -1.200
C 1.018 -2.086 -1.467
C -0.980 -0.508 -1.488
C 1.171 0.653 2.574
H -0.399 -1.865 0.103
H 2.669 -3.435 -1.327
F 0.094 0.657 4.661
N -0.349 3.270 -1.126
H -0.943 -0.490 -2.578
C 1.067 0.680 1.186
H 0.751 0.738 -1.356
H 1.103 -4.138 -0.839
H -2.125 0.769 3.351
H 1.918 -3.009 0.229
C -1.320 0.769 1.344
C -0.393 -1.818 -0.989
H -1.997 2.014 -1.113
O 1.548 -1.411 -2.323
C -0.968 2.000 -1.478
C -0.265 0.740 -0.957
H 1.968 0.656 0.586
H -1.002 -2.663 -1.324
H -0.248 3.341 -0.121
H 0.585 3.321 -1.512

Structure: CC(=O)CC[C@@H](CN)c1ccc(F)cc1

61
C20H38NOP
H 1.997 3.566 -1.681
H 3.988 -5.544 0.618
H -4.515 3.004 -2.176
H 1.979 -1.513 -1.040
C -1.364 3.528 -3.481
C -0.069 3.960 -1.318
C -1.297 1.745 -1.703
H 0.364 2.508 -2.804
C 3.687 -4.518 0.430
C 1.343 3.672 -0.810
C 1.308 -2.596 0.686
H -0.924 1.738 0.415
H -3.306 4.374 -3.888
H 4.573 -3.918 0.199
H -3.244 1.235 -0.949
H 0.833 -0.027 1.356
H -0.824 4.381 -3.899
C -2.268 -1.745 2.375
H 1.712 4.538 -0.255
H 3.419 -2.106 1.023
H -1.993 -1.841 3.426
C 0.837 -2.748 3.048
O 3.055 -4.048 1.598
H 2.568 2.304 0.275
H 0.275 -2.197 3.802
H 2.451 0.105 0.684
C 2.258 -2.230 2.880
H -2.089 -0.721 2.049
C -0.610 1.163 -0.465
H 1.299 0.957 -1.471
H -1.454 2.788 -4.283
C 2.622 -2.702 1.482
H -2.704 4.709 -2.273
H 3.019 -4.499 -0.436
H -3.621 1.983 -3.291
H -1.499 -4.374 3.270
C -0.540 2.918 -2.343
H 2.955 -2.619 3.618
H -0.765 4.027 -0.477
C -1.702 -4.454 2.201
H -0.066 4.947 -1.788
P -1.336 -2.897 1.294
H 2.263 -1.141 2.913
H -2.757 -4.696 2.065
H -1.008 0.157 -0.312
N 0.263 -2.543 1.721
H 0.252 -1.441 -0.749
H 1.034 2.634 1.051
H -1.350 0.956 -2.465
H -3.333 -1.957 2.275
C -2.734 2.122 -1.335
H -1.112 -5.270 1.786
C 1.226 -1.396 -0.254
C 1.501 2.440 0.079
H -2.709 2.845 -0.513
C -2.765 3.937 -3.047
H 1.210 -3.505 0.082
C 0.925 1.124 -0.454
C 1.399 -0.041 0.420
C -3.509 2.728 -2.496
H 0.853 -3.806 3.333

Structure: CO[C@@H]1CCN(P(C)C)[C@H]1CC[C@@H]1CCC[C@@H]2CCCC[C@@H]2C1

61
C20H38NOP
C -1.345 2.307 -0.722
H -2.172 4.427 -3.950
P -3.221 2.548 1.238
H 3.432 -3.731 3.157
H -3.059 0.685 2.780
H 0.049 -1.397 0.139
C 3.309 -2.411 0.714
H -4.597 3.802 -0.314
H 3.796 -4.447 0.213
C 1.718 -4.470 2.096
H 5.090 -2.092 -0.443
N -2.406 1.650 0.043
C 4.128 -0.196 -0.248
H -1.070 3.243 -0.236
H -3.765 3.672 -3.734
H 3.645 -5.353 2.521
C 1.810 -2.575 0.435
C 4.066 -1.713 -0.419
C -1.981 2.587 -2.085
H 1.239 -4.836 3.006
C 3.907 -3.771 1.068
H -4.440 0.451 1.687
C 0.507 1.072 0.488
C 1.120 -3.130 1.680
C -3.024 4.330 -3.270
H -4.548 1.608 3.023
H 2.508 0.512 -1.466
H 1.720 -3.341 -0.347
H 1.509 -5.204 1.311
H 3.621 -1.971 -1.386
C -3.080 0.752 -0.892
H 1.983 -0.096 1.463
H -3.963 1.867 -2.549
C -0.114 1.412 -0.861
H 3.412 -1.785 1.610
H -2.567 -0.212 -0.919
H 1.220 -2.408 2.499
C -3.881 1.185 2.270
H 0.885 1.993 0.941
C 3.226 -4.371 2.294
C -2.999 1.444 -2.270
H -0.393 0.494 -1.388
H 4.530 0.012 0.749
H 4.845 0.218 -0.960
H -0.284 0.701 1.144
H 4.979 -3.664 1.250
H -2.699 0.748 -3.052
C -4.808 3.070 0.464
C 1.635 0.036 0.433
H -4.105 0.563 -0.578
H -5.370 2.237 0.034
H -1.233 2.610 -2.886
H -5.428 3.540 1.229
H 0.610 1.927 -1.496
H 2.978 1.603 -0.178
O -2.611 3.856 -2.011
C 1.116 -1.310 -0.094
C 2.806 0.548 -0.413
H 0.050 -3.243 1.488
H -3.471 5.308 -3.115
H 1.182 -1.294 -1.185

Structure: CO[C@@H]1CCN(P(C)C)[C@H]1CC[C@@H]1CCC[C@@H]2CCCC[C@H]2C1